Conformers (calculated, gas phase, atoms numbered as in the SMILES, hydrogens last, ±0.4 kJ/mol)

**C[C@@]1(S)CC[C@@H](N)C[C@]1(C=O)/N=C/c1cccs1**

conformer  shape                                                                                                                                                                                                energy above the lowest (kJ/mol)
1          C1-C2-S3-H22 -63°; C5-C6-N7-H28 -61°; C8-C9-C10-O11 -71°; C8-C9-N12-C13 51°; N12-C13-C14-C15 180°; C1 on C2 equatorial; S3 on C2 axial; N7 on C6 axial; C10 on C9 axial; N12 on C9 equatorial        0.0
2          C1-C2-S3-H22 -179°; C5-C6-N7-H28 64°; C8-C9-C10-O11 0°; C8-C9-N12-C13 76°; N12-C13-C14-C15 180°; C1 on C2 axial; S3 on C2 equatorial; N7 on C6 equatorial; C10 on C9 equatorial; N12 on C9 axial     0.1
3          C1-C2-S3-H22 -175°; C5-C6-N7-H28 -57°; C8-C9-C10-O11 -97°; C8-C9-N12-C13 58°; N12-C13-C14-C15 179°; C1 on C2 axial; S3 on C2 equatorial; N7 on C6 equatorial; C10 on C9 equatorial; N12 on C9 axial  5.6
4          C1-C2-S3-H22 90°; C5-C6-N7-H28 -61°; C8-C9-C10-O11 -72°; C8-C9-N12-C13 55°; N12-C13-C14-C15 -178°; C1 on C2 equatorial; S3 on C2 axial; N7 on C6 axial; C10 on C9 axial; N12 on C9 equatorial        8.9

**CS(=O)(=O)[C@@]12CCCOCC[C@@H]1CC[C@@H](B(O)O)C2**

conformer  shape                                                                                                                                                                     energy above the lowest (kJ/mol)
1          C1-S2-C5-C6 56°; C14-C15-B16-O17 172°; C15-B16-O17-H39 175°; C15-B16-O18-H40 16°; S2 on C5 axial; C6 on C5 equatorial; C11 on C12 axial; B16 on C15 axial                 0.0
2          C1-S2-C5-C6 55°; C14-C15-B16-O17 -19°; C15-B16-O17-H39 -179°; C15-B16-O18-H40 177°; S2 on C5 axial; C6 on C5 equatorial; C11 on C12 axial; B16 on C15 axial               8.3
3          C1-S2-C5-C6 -74°; C14-C15-B16-O17 -15°; C15-B16-O17-H39 -178°; C15-B16-O18-H40 -176°; S2 on C5 axial; C6 on C5 equatorial; C11 on C12 axial; B16 on C15 axial             20.0
4          C1-S2-C5-C6 -177°; C14-C15-B16-O17 -112°; C15-B16-O17-H39 179°; C15-B16-O18-H40 -179°; S2 on C5 equatorial; C6 on C5 axial; C11 on C12 equatorial; B16 on C15 equatorial  25.6

**CS(=O)(=O)[C@@]12CCCOCC[C@H]1CC[C@@H](B(O)O)C2**

conformer  shape                                                                                                                                                                                                energy above the lowest (kJ/mol)
1          C1-S2-C5-C6 60°; C14-C15-B16-O17 173°; C15-B16-O17-H39 177°; C15-B16-O18-H40 -180°; S2 on C5 axial; C6 on C5 equatorial; C11 on C12 equatorial; B16 on C15 axial                                     0.0
2          C1-S2-C5-C6 -156°; C14-C15-B16-O17 146°; C15-B16-O17-H39 -16°; C15-B16-O18-H40 -175°; S2 on C5 axial; C6 on C5 equatorial; C11 on C12 equatorial; B16 on C15 axial; hydrogen bond O17-H···O3 1.88 Å  2.3
3          C1-S2-C5-C6 -177°; C14-C15-B16-O17 53°; C15-B16-O17-H39 178°; C15-B16-O18-H40 2°                                                                                                                     18.9

**C=Cc1cocc1N(CS[C@@H]1C[C@H]2CCCC[C@H]2C1)C(C)=O**

conformer  shape                                                                                                                                    energy above the lowest (kJ/mol)
1          C1-C2-C3-C4 175°; C6-C7-N8-C9 -72°; C7-N8-C9-S10 -80°; N8-C9-S10-C11 -80°; C9-S10-C11-C12 -68°; C12 on C13 axial; C19 on C18 equatorial  0.0
2          C1-C2-C3-C4 21°; C6-C7-N8-C9 73°; C7-N8-C9-S10 82°; N8-C9-S10-C11 -77°; C9-S10-C11-C12 -57°; C12 on C13 axial; C19 on C18 equatorial     4.8
3          C1-C2-C3-C4 27°; C6-C7-N8-C9 -102°; C7-N8-C9-S10 62°; N8-C9-S10-C11 -89°; C9-S10-C11-C12 -64°; C12 on C13 axial; C19 on C18 equatorial   6.3
4          C1-C2-C3-C4 9°; C6-C7-N8-C9 -83°; C7-N8-C9-S10 69°; N8-C9-S10-C11 82°; C9-S10-C11-C12 56°; C12 on C13 axial; C19 on C18 equatorial       6.3
5          C1-C2-C3-C4 177°; C6-C7-N8-C9 -83°; C7-N8-C9-S10 75°; N8-C9-S10-C11 66°; C9-S10-C11-C12 -175°                                            8.9